# Reaction energies (calculated, gas phase, 298.15 K, machine-learned potential, ±3 kJ/mol)

reaction: type | reaction enthalpy (kJ/mol) | ΔG (kJ/mol)
NCC#CCF + chlorine, ClCl → NC(Cl)C#CCF + hydrogen chloride, Cl: chlorination of a saturated carbon | -128.0 | -125.0
CN(C)N1CCOC(C(N)=O)C1 + water, O → CN(C)N1CCOC(C(=O)O)C1 + ammonia, N: hydrolysis of the C(=O)-N bond | 17.5 | 18.6
CS(=O)(=O)c1ccc2ncccc2c1 + chlorine, ClCl → CS(=O)(=O)c1ccc2ncccc2c1Cl + hydrogen chloride, Cl: chlorination of the aromatic ring | -103.6 | -100.0